Computed conformers of CC(=O)NCO[C@@H]1C[C@@H](OC[C@H]2CCc3nccnc32)CCN1 (isolated molecules, atoms numbered as in the SMILES, hydrogens last, ±0.1 kcal/mol)

conformer: shape, relative energy (kcal/mol)
1: C1-C2-N4-C5 -165°; C2-N4-C5-O6 79°; N4-C5-O6-C7 176°; C5-O6-C7-C8 177°; C8-C9-O10-C11 -87°; O6 on C7 axial; O10 on C9 equatorial, 0.00
2: C1-C2-N4-C5 -173°; C2-N4-C5-O6 87°; N4-C5-O6-C7 179°; C5-O6-C7-C8 -173°; C8-C9-O10-C11 -66°; O6 on C7 equatorial; O10 on C9 axial, 3.22
3: C1-C2-N4-C5 -169°; C2-N4-C5-O6 75°; N4-C5-O6-C7 65°; C5-O6-C7-C8 -123°; C8-C9-O10-C11 -48°; O6 on C7 equatorial; O10 on C9 axial, 5.35
4: C1-C2-N4-C5 -11°; C2-N4-C5-O6 -66°; N4-C5-O6-C7 -64°; C5-O6-C7-C8 -91°; C8-C9-O10-C11 175°, 7.86
5: C1-C2-N4-C5 172°; C2-N4-C5-O6 -97°; N4-C5-O6-C7 -79°; C5-O6-C7-C8 -162°; C8-C9-O10-C11 -79°, 7.96